Computed geometry and vibrations (gas phase, Å, at the energy minimum)

**C=CC/C=C\C=N/OC(F)(F)F, C7H8F3NO**

20
C=CC/C=C\C=N/OC(F)(F)F C7H8F3NO
C -0.600 0.103 -3.174
C 0.713 -0.052 -3.016
C 1.489 0.303 -1.774
C 0.721 1.145 -0.806
C 0.158 0.745 0.345
C 0.190 -0.630 0.810
N -0.265 -1.098 1.912
O -0.824 -0.051 2.695
C -1.293 -0.583 3.855
F -2.250 -1.479 3.653
F -0.339 -1.162 4.570
F -1.794 0.425 4.550
H -1.222 0.515 -2.391
H -1.083 -0.187 -4.095
H 1.298 -0.476 -3.824
H 1.852 -0.614 -1.306
H 2.384 0.853 -2.073
H 0.602 2.186 -1.083
H -0.360 1.462 0.963
H 0.622 -1.404 0.190

Harmonic vibrations (cm^-1): 16, 29, 42, 95, 117, 129, 196, 231, 250, 347, 431, 436, 495, 513, 559, 603, 617, 638, 648, 756, 794, 890, 907, 929, 944, 958, 983, 1003, 1016, 1024, 1094, 1142, 1230, 1246, 1261, 1284, 1293, 1326, 1343, 1352, 1437, 1455, 1496, 1650, 1690, 1700, 3038, 3074, 3150, 3161, 3163, 3194, 3221, 3245
Zero-point energy: 381.9 kJ/mol
Entropy at 298.15 K (vibrations below 60 cm^-1 counted as 60): 460.1 J/(mol K)
Rotational constants (GHz): 2.602, 0.318, 0.314

**C=CC/C=C\C=N\OC(F)(F)F, C7H8F3NO**

20
C=CC/C=C\C=N\OC(F)(F)F C7H8F3NO
C 2.616 -0.153 1.823
C 2.076 1.063 1.871
C 1.328 1.729 0.746
C 1.471 1.032 -0.570
C 0.563 0.243 -1.162
C -0.727 -0.086 -0.588
N -1.512 -0.841 -1.260
O -2.699 -1.045 -0.510
C -3.548 -1.824 -1.234
F -3.035 -3.015 -1.506
F -3.896 -1.259 -2.382
F -4.629 -1.983 -0.491
H 3.127 -0.565 2.681
H 2.558 -0.767 0.935
H 2.153 1.641 2.785
H 1.703 2.750 0.640
H 0.279 1.832 1.031
H 2.418 1.172 -1.077
H 0.777 -0.206 -2.122
H -1.023 0.279 0.389

Harmonic vibrations (cm^-1): 13, 28, 68, 86, 126, 159, 180, 199, 277, 334, 388, 421, 461, 489, 544, 591, 617, 628, 649, 721, 786, 891, 907, 943, 956, 971, 994, 1012, 1017, 1028, 1096, 1155, 1228, 1244, 1268, 1277, 1291, 1327, 1341, 1359, 1447, 1458, 1494, 1639, 1691, 1701, 3037, 3072, 3150, 3156, 3161, 3165, 3195, 3244
Zero-point energy: 380.9 kJ/mol
Entropy at 298.15 K (vibrations below 60 cm^-1 counted as 60): 461.4 J/(mol K)
Rotational constants (GHz): 2.318, 0.315, 0.305

**C=CC/C=C/C=N\[N+](=O)[O-], C6H8N2O2**

18
C=CC/C=C/C=N\[N+](=O)[O-] C6H8N2O2
C -2.829 0.441 0.415
C -1.652 0.690 0.984
C -0.699 1.742 0.509
C 0.598 1.209 -0.018
C 0.873 -0.084 -0.231
C 2.167 -0.477 -0.754
N 2.595 -1.660 -1.004
N 1.625 -2.673 -0.702
O 0.910 -3.018 -1.617
O 1.662 -3.131 0.420
H -3.167 1.005 -0.445
H -3.483 -0.331 0.793
H -1.338 0.104 1.841
H -0.472 2.435 1.325
H -1.169 2.345 -0.272
H 1.362 1.946 -0.246
H 0.135 -0.849 -0.024
H 2.884 0.307 -0.973

Harmonic vibrations (cm^-1): 42, 45, 60, 101, 141, 203, 212, 308, 377, 404, 503, 560, 623, 646, 712, 804, 862, 886, 913, 933, 950, 965, 1008, 1023, 1046, 1136, 1169, 1253, 1289, 1322, 1337, 1348, 1365, 1380, 1455, 1476, 1637, 1646, 1698, 1700, 3022, 3058, 3143, 3145, 3155, 3158, 3187, 3242
Zero-point energy: 362.8 kJ/mol
Entropy at 298.15 K (vibrations below 60 cm^-1 counted as 60): 426.4 J/(mol K)
Rotational constants (GHz): 2.289, 0.681, 0.582

**C=CC/C=C/C=N/c1ccco1, C10H11NO**

23
C=CC/C=C/C=N/c1ccco1 C10H11NO
C 4.156 0.721 2.904
C 3.584 0.697 1.702
C 2.996 -0.532 1.069
C 1.516 -0.394 0.883
C 0.893 -0.399 -0.304
C -0.541 -0.245 -0.420
N -1.106 -0.252 -1.575
C -2.466 -0.107 -1.662
C -3.259 -0.080 -2.769
C -4.598 0.090 -2.304
C -4.521 0.153 -0.952
O -3.232 0.035 -0.534
H 4.243 -0.177 3.502
H 4.554 1.635 3.318
H 3.505 1.614 1.128
H 3.463 -0.714 0.099
H 3.209 -1.394 1.706
H 0.927 -0.260 1.785
H 1.446 -0.523 -1.228
H -1.111 -0.126 0.503
H -2.908 -0.169 -3.781
H -5.495 0.157 -2.892
H -5.255 0.271 -0.177

Harmonic vibrations (cm^-1): 34, 47, 73, 87, 102, 182, 215, 232, 314, 376, 403, 439, 456, 565, 606, 665, 683, 741, 761, 820, 838, 881, 894, 907, 939, 942, 950, 978, 1010, 1020, 1027, 1073, 1104, 1133, 1182, 1195, 1226, 1248, 1266, 1291, 1319, 1322, 1333, 1389, 1418, 1456, 1481, 1534, 1621, 1634, 1686, 1699, 3031, 3080, 3084, 3140, 3142, 3155, 3173, 3237, 3263, 3277, 3291
Zero-point energy: 488.5 kJ/mol
Entropy at 298.15 K (vibrations below 60 cm^-1 counted as 60): 451.7 J/(mol K)
Rotational constants (GHz): 4.235, 0.271, 0.260